Distorted molecules: calculated positions (Å) and forces (eV/Å, ±0.009); atoms in the order of the SMILES, hydrogens last

F[C@@H]1C[C@H]1/C=C\Cl

Energy above the relaxed shape: 0.42 eV

atom	x (Å)	y (Å)	z (Å)	Fx (eV/Å)	Fy (eV/Å)	Fz (eV/Å)
F1	-1.11	-0.95	2.38	-0.16	-0.17	0.65
C2	-0.54	-1.04	1.16	-0.35	0.66	0.04
C3	0.83	-0.50	0.98	2.26	-0.04	1.13
C4	-0.33	0.26	0.44	-0.80	-0.02	-0.48
C5	-0.61	0.32	-0.99	1.83	0.36	-3.00
C6	0.21	0.95	-1.90	-1.91	-0.65	-0.91
Cl7	1.52	1.94	-1.44	0.36	0.17	0.27
H8	-0.89	-1.93	0.63	0.31	0.43	0.00
H9	1.53	-1.06	0.34	-0.58	0.56	0.18
H10	1.36	-0.01	1.86	-0.93	-0.92	-1.06
H11	-0.58	1.20	0.93	0.04	-0.27	0.54
H12	-1.36	-0.33	-1.44	-0.11	0.24	0.24
H13	0.05	0.99	-3.05	0.04	-0.33	2.41

Bond to hydrogen, length, relaxed length, force on H away from its neighbour:
C2–H8 1.09 1.08 -0.45
C3–H9 1.10 1.07 -0.76
C3–H10 1.14 1.08 -1.65
C4–H11 1.09 1.09 0.00
C5–H12 1.09 1.09 -0.17
C6–H13 1.16 1.08 -2.40

C=C/N=C/C=C/OC(F)(F)F

Energy above the relaxed shape: 8.33 eV

atom	x (Å)	y (Å)	z (Å)	Fx (eV/Å)	Fy (eV/Å)	Fz (eV/Å)
C1	-0.93	3.72	1.91	-3.89	-3.36	-11.63
C2	-0.60	2.43	1.65	1.55	6.17	6.23
N3	-0.59	1.82	0.55	-4.75	5.08	-4.42
C4	-0.16	0.73	0.46	2.68	-8.70	-3.80
C5	-0.34	-0.11	-0.76	19.75	-14.42	27.08
C6	0.36	-1.40	-0.68	-4.65	6.82	-2.47
O7	0.18	-2.02	-1.84	3.23	-4.79	-0.13
C8	0.95	-3.38	-1.79	-8.56	2.19	-3.40
F9	0.62	-3.89	-3.00	1.31	0.19	1.08
F10	0.11	-4.10	-0.94	3.43	0.62	-0.08
F11	2.18	-3.19	-1.69	1.49	-0.85	1.56
H12	-0.98	4.20	2.70	0.26	3.99	7.78
H13	-1.68	4.25	1.02	2.44	-1.34	2.44
H14	0.04	2.14	2.45	0.58	-1.65	1.00
H15	0.47	0.28	1.16	0.77	-0.69	1.76
H16	-0.74	0.19	-1.33	-16.47	11.35	-24.25
H17	0.77	-1.84	0.17	0.84	-0.62	1.21

Bond to hydrogen, length, relaxed length, force on H away from its neighbour:
C1–H12 0.93 1.07 8.69
C1–H13 1.28 1.08 -3.68
C2–H14 1.06 1.09 1.55
C4–H15 1.04 1.10 1.94
C5–H16 0.76 1.08 31.41
C6–H17 1.04 1.08 1.58